**Electron affinities of radicals (calculated, isolated molecules, 298.15 K, from a machine-learned potential, ±2 kJ/mol)**

| radical | anion | electron affinity (kJ/mol) |
| --- | --- | --- |
| [CH2]C(=O)Nc1ccccn1 | [CH2-]C(=O)Nc1ccccn1 | 195.1 |
| CC(=O)[N]c1ccccn1 | CC(=O)[N-]c1ccccn1 | 281.0 |